Calculated bonds broken and formed (gas phase, 298.15 K, bond dissociation enthalpies in kJ/mol, machine-learned potential, ±2 kJ/mol)

COC(=O)CC=CC=O + OO -> COC(=O)CC=CC(=O)O + O; broken C-H in COC(=O)CC=CC=O 379.5, O-O in OO 209.5; formed C-O in COC(=O)CC=CC(=O)O 454.8, H-O in O 496.4; ΔH 589.0 - 951.2 = -362.2 kJ/mol

COC(=O)CC=CCN + [H][H] -> NCC=CCC=O + CO; broken C-O in COC(=O)CC=CCN 418.5, H-H in [H][H] 435.4; formed C-H in NCC=CCC=O 372.5, O-H in CO 438.1; ΔH 853.9 - 810.6 = 43.3 kJ/mol

COC(=O)CC=CF + OO -> O + COC(=O)C(O)C=CF; broken H-C in COC(=O)CC=CF 341.1, O-O in OO 209.5; formed H-O in O 496.4, C-O in COC(=O)C(O)C=CF 318.6; ΔH 550.6 - 815.0 = -264.4 kJ/mol

COC(=O)CC=CN + O -> NC=CCO + COC=O; broken C-C in COC(=O)CC=CN 326.5, O-H in O 496.4; formed C-O in NC=CCO 325.6, C-H in COC=O 415.9; ΔH 822.9 - 741.5 = 81.4 kJ/mol

COC(=O)CC=CO + F -> COC(=O)CF + C=CO; broken C-C in COC(=O)CC=CO 416.2, F-H in F 570.3; formed C-F in COC(=O)CF 436.1, C-H in C=CO 473.3; ΔH 986.5 - 909.4 = 77.1 kJ/mol

COC(=O)CC=CSC + OO -> CO + CSC=CCC(=O)OO; broken C-O in COC(=O)CC=CSC 367.8, O-O in OO 209.5; formed C-O in CO 384.1, O-O in CSC=CCC(=O)OO 188.3; ΔH 577.3 - 572.4 = 4.9 kJ/mol

COC=CCC(=O)OC + ClCl -> Cl + COC=CC(Cl)C(=O)OC; broken H-C in COC=CCC(=O)OC 332.5, Cl-Cl in ClCl 242.0; formed H-Cl in Cl 431.1, C-Cl in COC=CC(Cl)C(=O)OC 255.6; ΔH 574.5 - 686.7 = -112.2 kJ/mol

COC=CCC(C)C + CCl -> COC + CC(C)CC=CCl; broken O-C in COC=CCC(C)C 419.6, C-Cl in CCl 349.7; formed O-C in COC 349.5, C-Cl in CC(C)CC=CCl 401.0; ΔH 769.3 - 750.5 = 18.8 kJ/mol